Enthalpies of isomers (computed, isolated molecules, 298.15 K, from a machine-learned potential, ±1.2 kJ/mol):

C11H18FN5O2S:

{"isomer": "COC(=O)[C@H](C[C@H]1C[C@@](F)(S)[C@@H]1CN)Cn1ncnn1", "delta_h_relative_to_the_lowest_isomer_listed_kj_per_mol": 0.0}
{"isomer": "COC(=O)[C@H](C[C@H]1C[C@@](F)(S)[C@H]1CN)Cn1ncnn1", "delta_h_relative_to_the_lowest_isomer_listed_kj_per_mol": 1.8}
{"isomer": "COC(=O)[C@H](C[C@@H]1C[C@](F)(S)[C@H]1CN)Cn1ncnn1", "delta_h_relative_to_the_lowest_isomer_listed_kj_per_mol": 3.1}
{"isomer": "COC(=O)[C@H](C[C@H]1C[C@](F)(S)[C@H]1CN)Cn1ncnn1", "delta_h_relative_to_the_lowest_isomer_listed_kj_per_mol": 3.9}

C10H14FN3O3:

{"isomer": "CO/C=C(/C=C/C(N)=O)N(C=O)[C@]1(F)N[C@@H]1C", "delta_h_relative_to_the_lowest_isomer_listed_kj_per_mol": 0.0}
{"isomer": "CO/C=C(\\C=C/C(N)=O)N(C=O)[C@]1(F)N[C@H]1C", "delta_h_relative_to_the_lowest_isomer_listed_kj_per_mol": 3.8}
{"isomer": "CO/C=C(/C=C\\C(N)=O)N(C=O)[C@]1(F)N[C@H]1C", "delta_h_relative_to_the_lowest_isomer_listed_kj_per_mol": 7.9}
{"isomer": "CO/C=C(/C=C\\C(N)=O)N(C=O)[C@]1(F)N[C@@H]1C", "delta_h_relative_to_the_lowest_isomer_listed_kj_per_mol": 16.1}

C8H11NO2S:

{"isomer": "C#C[C@]1(CO)CC[C@H](C(N)=O)S1", "delta_h_relative_to_the_lowest_isomer_listed_kj_per_mol": 0.0}
{"isomer": "C#C[C@]1(CO)CC[C@@H](C(N)=O)S1", "delta_h_relative_to_the_lowest_isomer_listed_kj_per_mol": 3.2}

C14H20N2O2:

{"isomer": "c1cnnc(CO[C@H]2COC[C@@H]3CCCC[C@H]32)c1", "delta_h_relative_to_the_lowest_isomer_listed_kj_per_mol": 0.0}
{"isomer": "c1cnnc(CO[C@H]2COC[C@H]3CCCC[C@@H]32)c1", "delta_h_relative_to_the_lowest_isomer_listed_kj_per_mol": 2.5}
{"isomer": "c1cnnc(CO[C@H]2COC[C@@H]3CCCC[C@@H]32)c1", "delta_h_relative_to_the_lowest_isomer_listed_kj_per_mol": 10.7}
{"isomer": "c1cnnc(CO[C@H]2COC[C@H]3CCCC[C@H]32)c1", "delta_h_relative_to_the_lowest_isomer_listed_kj_per_mol": 32.3}